## Computed isomers of C7H10FNO (isolated molecules, 298.15 K, ±0.2 kcal/mol)

isomer	relative enthalpy (kcal/mol)
O=C1N[C@@H](CF)[C@H]1C1CC1	0.6
O=C1N[C@@H](CF)[C@@H]1C1CC1	0.0